Distorted molecules: calculated positions (Å), relaxed positions (Å), forces (meV/Å, ±9) and work on the way back, half of force times distance (meV); atoms in the order of the SMILES, hydrogens last

C#CC/C(=C\C1CC1)C1CC1:

atom x y z x0 y0 z0 Fx Fy Fz work
C1 2.958 1.705 -1.675 2.960 1.735 -1.768 7264 8213 -1814 215
C2 2.196 0.857 -1.628 2.201 0.822 -1.560 -6653 -6675 2922 200
C3 1.200 -0.239 -1.171 1.259 -0.269 -1.295 3841 751 -3225 302
C4 0.057 0.049 -0.420 0.065 0.198 -0.492 -1448 6079 -5452 643
C5 -0.209 -0.347 0.728 -0.200 -0.222 0.749 2050 -3215 4422 -145
C6 0.636 -1.311 1.537 0.562 -1.184 1.563 -14533 6894 6248 1057
C7 -0.303 -2.125 2.403 -0.200 -2.097 2.494 8966 -196 1678 535
C8 0.583 -0.965 3.111 0.611 -0.972 3.057 1364 -2823 -1845 79
C9 -0.795 1.129 -1.164 -0.799 1.172 -1.210 982 658 -1349 43
C10 -1.834 0.629 -2.200 -1.837 0.659 -2.179 357 -1357 1148 -9
C11 -2.211 1.371 -0.933 -2.255 1.332 -0.899 -317 -6711 2294 177
H12 3.689 2.557 -1.942 3.634 2.534 -1.950 -1755 -2120 786 69
H13 1.752 -1.004 -0.704 1.786 -1.075 -0.790 941 -1027 105 48
H14 0.907 -0.505 -2.157 0.909 -0.663 -2.251 -610 -1333 -847 145
H15 -1.044 0.059 1.134 -1.080 0.187 1.238 -2442 678 1781 180
H16 1.396 -1.635 1.246 1.455 -1.603 1.125 11343 -5108 -4565 529
H17 0.126 -3.077 2.664 0.166 -3.104 2.620 -165 -414 0 2
H18 -1.264 -2.119 2.460 -1.275 -1.996 2.503 -5732 766 -217 74
H19 1.610 -1.209 3.662 1.532 -1.212 3.565 -2792 368 -1051 159
H20 -0.018 -0.152 3.437 0.084 -0.113 3.446 73 769 72 19
H21 -0.306 2.050 -1.628 -0.282 2.067 -1.532 71 -1498 1177 45
H22 -1.911 -0.526 -2.213 -1.966 -0.412 -2.231 -325 2277 -217 141
H23 -1.980 1.223 -3.080 -1.976 1.187 -3.109 257 -344 -565 15
H24 -2.696 2.230 -0.886 -2.673 2.324 -0.962 -1588 3936 -312 179
H25 -2.687 0.628 -0.171 -2.684 0.707 -0.133 848 1431 -1176 35

Sum of the work: 4736 meV. Energy above the relaxed shape: 4525 meV

NC(=O)/C=C\C=C/C(N)=O:

atom x y z x0 y0 z0 Fx Fy Fz work
N1 2.236 2.901 -1.577 2.236 2.901 -1.577 33 -17 45 0
C2 1.219 2.027 -1.338 1.219 2.027 -1.338 -86 7 -81 0
O3 0.215 2.016 -2.031 0.215 2.016 -2.031 32 18 9 0
C4 1.472 1.125 -0.184 1.472 1.125 -0.184 -457 58 -386 0
C5 0.651 0.164 0.278 0.651 0.164 0.278 3920 -479 3268 0
C6 -0.554 -0.340 -0.023 -0.649 -0.166 -0.279 -679 9087 -10290 2140
C7 -1.471 -1.127 0.183 -1.471 -1.127 0.183 -4296 -6202 3696 0
C8 -1.218 -2.028 1.338 -1.218 -2.028 1.338 -1020 -1062 426 0
N9 -2.232 -2.907 1.569 -2.232 -2.907 1.569 49 -142 194 0
O10 -0.217 -2.016 2.033 -0.217 -2.016 2.033 57 112 -80 0
H11 2.135 3.548 -2.336 2.135 3.548 -2.336 -2 13 -14 0
H12 3.059 2.929 -1.008 3.059 2.929 -1.008 10 13 -7 0
H13 2.417 1.265 0.328 2.417 1.265 0.328 -96 -81 23 0
H14 0.971 -0.417 1.131 0.971 -0.417 1.131 1170 327 471 0
H15 -0.969 0.416 -1.131 -0.969 0.416 -1.131 1145 -1983 2940 0
H16 -2.415 -1.267 -0.329 -2.415 -1.267 -0.329 267 385 -235 0
H17 -3.064 -2.921 1.013 -3.064 -2.921 1.013 9 -6 15 0
H18 -2.140 -3.543 2.339 -2.140 -3.543 2.339 -56 -47 7 0

Sum of the work: 2140 meV. Energy above the relaxed shape: 2596 meV

COC(=O)/C=C\[C@H](C=O)[S@](C)=O:

atom x y z x0 y0 z0 Fx Fy Fz work
C1 0.420 -2.708 -2.867 0.400 -2.722 -2.833 -1116 -1422 827 35
O2 1.071 -1.460 -2.539 1.007 -1.448 -2.589 -778 -2094 -1480 49
C3 0.490 -0.883 -1.549 0.519 -0.792 -1.529 -2308 3804 4544 185
O4 -0.455 -1.236 -0.762 -0.369 -1.228 -0.830 2925 -103 -3211 235
C5 1.133 0.507 -1.372 1.212 0.499 -1.351 335 138 993 23
C6 0.849 1.430 -0.369 0.874 1.394 -0.414 254 -2639 -3183 122
C7 -0.308 1.279 0.510 -0.227 1.238 0.577 1465 79 1104 95
C8 -0.637 2.578 1.154 -0.641 2.542 1.210 -2200 -242 802 31
O9 -1.771 2.849 1.529 -1.776 2.768 1.549 798 -163 -343 1
S10 0.355 0.101 1.962 0.396 0.151 1.963 543 1764 517 55
C11 -1.257 -0.262 2.566 -1.223 -0.270 2.608 597 1106 4202 94
O12 0.995 0.984 3.009 1.036 1.052 2.950 -515 -839 -1117 -6
H13 -0.698 -2.603 -3.044 -0.660 -2.600 -3.033 1565 266 99 31
H14 0.526 -3.375 -1.987 0.529 -3.369 -1.969 -139 395 -499 -4
H15 0.908 -3.212 -3.696 0.911 -3.126 -3.697 130 634 -121 28
H16 1.992 0.689 -2.048 2.028 0.700 -2.030 -663 -62 542 -7
H17 1.498 2.279 -0.378 1.459 2.304 -0.348 45 576 418 13
H18 -1.102 0.704 0.069 -1.087 0.715 0.169 -415 98 37 -1
H19 0.160 3.278 1.360 0.165 3.274 1.374 645 198 -86 1
H20 -1.701 -0.907 1.893 -1.730 -0.898 1.879 -1330 -1125 -1353 24
H21 -1.805 0.694 2.849 -1.788 0.637 2.815 516 -1215 -761 52
H22 -1.060 -0.811 3.584 -1.038 -0.823 3.525 -355 846 -1927 48

Sum of the work: 1103 meV. Energy above the relaxed shape: 1139 meV